Computed conformers of c1ccc(NC[C@H]2CC[C@@H]3CCCCSC[C@H]32)cc1 (isolated molecules, atoms numbered as in the SMILES, hydrogens last, machine-learned potential, ±0.1 kcal/mol)

{"conformer": "1", "shape": "C3-C4-N5-C6 -158°; C4-N5-C6-C7 64°; N5-C6-C7-C8 64°", "energy_above_the_lowest_kcal_per_mol": 0.00}
{"conformer": "2", "shape": "C3-C4-N5-C6 157°; C4-N5-C6-C7 -62°; N5-C6-C7-C8 174°", "energy_above_the_lowest_kcal_per_mol": 0.14}
{"conformer": "3", "shape": "C3-C4-N5-C6 -18°; C4-N5-C6-C7 -176°; N5-C6-C7-C8 175°", "energy_above_the_lowest_kcal_per_mol": 0.47}
{"conformer": "4", "shape": "C3-C4-N5-C6 -26°; C4-N5-C6-C7 -80°; N5-C6-C7-C8 67°", "energy_above_the_lowest_kcal_per_mol": 1.12}
{"conformer": "5", "shape": "C3-C4-N5-C6 165°; C4-N5-C6-C7 -171°; N5-C6-C7-C8 68°", "energy_above_the_lowest_kcal_per_mol": 1.30}